Computed conformers (isolated molecules, atoms numbered as in the SMILES, hydrogens last, machine-learned potential, ±0.1 kcal/mol):

C=C(C)[C@H]1C[N@]1C(C)C

conformer: shape | energy above the lowest (kcal/mol)
1: C1-C2-C4-C5 150°; C5-N6-C7-C8 -153° | 0.00
2: C1-C2-C4-C5 -78°; C5-N6-C7-C8 -153° | 0.53
3: C1-C2-C4-C5 38°; C5-N6-C7-C8 -152° | 1.24

C=C(C)[C@H]1C[N@@]1C(C)C

1: C1-C2-C4-C5 5°; C5-N6-C7-C8 -82° | 0.00
2: C1-C2-C4-C5 -174°; C5-N6-C7-C8 -80° | 0.96